**Calculated geometry and vibrations (gas phase, Å, at the energy minimum)**

CS(=O)(=O)c1cccc(CN[C@@H]2CNC[C@@H]3NCCC[C@H]32)c1, C16H25N3O2S:

47
CS(=O)(=O)c1cccc(CN[C@@H]2CNC[C@@H]3NCCC[C@H]32)c1 C16H25N3O2S
C 1.836 3.434 0.403
H 3.353 4.098 1.793
H 0.107 -0.210 0.322
N -0.564 0.350 3.534
C -2.452 -0.441 0.045
H -0.580 -1.615 -4.881
H 2.074 0.711 2.224
C 1.037 2.167 0.124
O -1.051 -4.144 -4.879
H -2.447 -1.359 0.649
H -0.381 2.394 1.715
C -0.393 0.336 1.128
C -1.593 0.250 -2.224
H 3.543 2.430 1.231
H 2.684 2.683 3.517
H 1.365 0.516 4.436
C -1.899 -0.770 -1.321
H 1.719 1.391 -0.244
C -1.707 -2.091 -1.709
H -0.853 -0.167 4.351
N 2.059 2.767 2.725
H -1.213 -1.246 2.361
H 1.162 4.245 0.684
C -1.226 -2.374 -2.985
C -1.116 -0.042 -3.497
H 0.835 -4.189 -1.932
O -1.781 -4.884 -2.614
H 0.406 2.006 4.363
H 1.359 -3.668 -3.568
C 0.664 1.096 3.820
H -0.895 0.760 -4.187
C 1.363 1.502 2.519
H -1.730 1.275 -1.910
C 2.807 3.187 1.546
S -0.964 -4.055 -3.451
H -1.943 -2.907 -1.038
C -0.930 -1.363 -3.890
C 0.355 1.653 1.387
H -3.496 -0.139 -0.057
H 0.930 -5.377 -3.265
C -0.388 -0.535 2.391
H -2.261 1.042 1.432
H 0.542 -1.120 2.446
N -1.733 0.669 0.651
C 0.722 -4.342 -3.002
H 0.290 2.330 -0.654
H 2.383 3.746 -0.488

Harmonic vibrations (cm^-1): 11, 20, 26, 40, 64, 97, 107, 124, 164, 176, 190, 216, 234, 260, 274, 291, 308, 318, 334, 348, 386, 394, 400, 430, 433, 459, 468, 493, 504, 539, 546, 568, 578, 629, 650, 695, 708, 768, 787, 795, 810, 819, 848, 864, 884, 903, 920, 922, 946, 952, 954, 974, 976, 986, 1002, 1010, 1014, 1029, 1040, 1058, 1093, 1103, 1110, 1120, 1138, 1143, 1162, 1168, 1171, 1179, 1182, 1184, 1207, 1233, 1242, 1242, 1260, 1282, 1294, 1295, 1303, 1325, 1328, 1339, 1350, 1350, 1363, 1370, 1377, 1379, 1383, 1390, 1403, 1413, 1431, 1459, 1462, 1464, 1477, 1483, 1492, 1494, 1496, 1501, 1507, 1510, 1515, 1522, 1627, 1647, 2902, 2933, 2947, 2966, 2967, 3002, 3027, 3038, 3040, 3059, 3062, 3072, 3078, 3081, 3084, 3091, 3165, 3175, 3186, 3188, 3201, 3211, 3512, 3513, 3554
Zero-point energy: 1069.2 kJ/mol
Entropy at 298.15 K (vibrations below 60 cm^-1 counted as 60): 613.8 J/(mol K)
Rotational constants (GHz): 0.508, 0.114, 0.108

CS(=O)(=O)c1cccc(CN[C@@H]2CNC[C@H]3NCCC[C@H]32)c1, C16H25N3O2S:

47
CS(=O)(=O)c1cccc(CN[C@@H]2CNC[C@H]3NCCC[C@H]32)c1 C16H25N3O2S
H 1.976 -1.528 -3.708
H 0.745 2.416 0.908
H -0.791 3.034 0.330
N -3.438 0.879 0.639
C -0.466 2.285 -2.321
H 1.424 1.871 -1.409
C 2.150 -2.296 -0.090
H 0.258 0.189 0.058
C -0.580 0.873 0.207
H -0.545 0.866 2.359
H -0.357 -1.120 3.499
N -1.436 -0.913 1.666
C -2.913 1.310 -0.656
H -2.393 -1.113 1.913
H -3.625 1.029 -1.433
C -1.221 0.531 1.560
H 0.947 3.567 -1.328
H 1.979 -1.033 3.527
H -2.352 2.354 1.737
C 3.333 -1.951 0.561
C 2.027 -1.400 2.510
H -0.904 -2.606 2.719
S 2.204 -2.788 -1.786
C 1.953 -1.268 -2.651
C 0.849 -1.750 1.858
H -4.355 1.276 0.789
C -0.016 2.290 0.134
H 0.990 -0.834 -2.384
H 4.276 -2.043 0.042
H -0.026 2.395 -3.313
C 3.263 -1.508 1.873
H -1.599 0.704 -2.954
C 0.920 -2.214 0.544
O 3.534 -3.244 -2.072
H -1.260 3.039 -2.234
O 1.075 -3.632 -2.045
H 2.771 -0.594 -2.409
C -1.581 0.600 -0.917
H 0.017 -2.484 0.015
C -2.543 1.272 1.720
H -2.783 2.401 -0.701
N -0.957 0.914 -2.200
H -1.793 -0.471 -0.907
C 0.578 2.543 -1.247
H -2.999 1.002 2.673
C -0.499 -1.611 2.525
H 4.167 -1.238 2.401

Harmonic vibrations (cm^-1): 16, 22, 40, 59, 79, 95, 119, 148, 176, 189, 215, 225, 246, 271, 280, 308, 314, 319, 343, 360, 393, 397, 424, 434, 435, 454, 475, 499, 523, 539, 546, 548, 602, 609, 684, 704, 708, 727, 767, 778, 785, 806, 844, 866, 884, 898, 919, 936, 936, 946, 949, 975, 979, 982, 1001, 1004, 1015, 1022, 1040, 1049, 1080, 1086, 1098, 1109, 1118, 1143, 1149, 1167, 1173, 1182, 1183, 1189, 1199, 1211, 1235, 1242, 1256, 1283, 1294, 1298, 1314, 1323, 1332, 1337, 1345, 1359, 1368, 1374, 1378, 1381, 1389, 1391, 1408, 1414, 1432, 1459, 1463, 1473, 1478, 1486, 1493, 1494, 1497, 1499, 1507, 1512, 1516, 1520, 1629, 1647, 2949, 2953, 2960, 2970, 2974, 3027, 3032, 3039, 3055, 3059, 3064, 3067, 3070, 3074, 3076, 3088, 3146, 3159, 3171, 3196, 3200, 3212, 3523, 3538, 3562
Zero-point energy: 1070.5 kJ/mol
Entropy at 298.15 K (vibrations below 60 cm^-1 counted as 60): 602.4 J/(mol K)
Rotational constants (GHz): 0.381, 0.199, 0.164

CS(=O)(=O)c1cccc(Cc2ncno2)c1, C10H10N2O3S:

26
CS(=O)(=O)c1cccc(Cc2ncno2)c1 C10H10N2O3S
O -3.602 -1.035 -0.637
H 0.262 1.537 3.023
C 4.351 -0.021 -1.232
N 3.824 -0.764 -0.202
H 1.899 -0.034 2.046
H 1.996 -2.393 0.796
C 0.891 0.012 1.654
H 1.065 -2.447 -0.705
C 0.532 -0.829 0.598
C -1.319 0.971 1.688
C -1.666 0.139 0.632
O -4.153 0.819 0.936
C 1.546 -1.786 0.014
C 2.645 -1.045 -0.661
H -4.093 1.498 -1.818
N 3.565 0.149 -2.254
H -1.071 -1.412 -0.721
S -3.293 0.235 -0.050
H -2.057 1.642 2.105
C -0.758 -0.762 0.085
O 2.406 -0.543 -1.876
H -2.783 2.353 -0.952
H 5.342 0.397 -1.219
H -2.392 1.016 -2.084
C -0.027 0.901 2.198
C -3.108 1.402 -1.365

Harmonic vibrations (cm^-1): 11, 25, 31, 64, 106, 139, 202, 212, 255, 267, 281, 314, 341, 357, 432, 441, 478, 539, 545, 598, 650, 691, 703, 704, 771, 802, 835, 883, 905, 923, 923, 949, 957, 971, 975, 979, 1009, 1015, 1023, 1107, 1120, 1158, 1184, 1189, 1194, 1237, 1263, 1313, 1325, 1341, 1352, 1366, 1381, 1459, 1462, 1468, 1478, 1515, 1523, 1626, 1629, 1649, 3060, 3078, 3135, 3166, 3177, 3179, 3192, 3201, 3215, 3274
Zero-point energy: 510.3 kJ/mol
Entropy at 298.15 K (vibrations below 60 cm^-1 counted as 60): 500.6 J/(mol K)
Rotational constants (GHz): 1.098, 0.239, 0.221